Proton affinities, calculated (isolated molecules, 298.15 K, from a machine-learned potential, ±0.6 kcal/mol):

O=[N+]([O-])c1cc2ccc(Br)cc2cn1

ion formed: atom; proton affinity (kcal/mol)
- O=[N+]([O-])c1cc2ccc(Br)cc2c[nH+]1: N; 214.3

CC(=O)Oc1ccc2cc(F)oc2c1

- CC(=[OH+])Oc1ccc2cc(F)oc2c1: O; 199.8
- CC(=O)[OH+]c1ccc2cc(F)oc2c1: O; 181.2

NCC1CCN(c2ccccc2)C(=O)C1

- NCC1CCN(c2ccccc2)C(=[OH+])C1: O; 227.7
- [NH3+]CC1CCN(c2ccccc2)C(=O)C1: N; 227.3